# Computed conformers (isolated molecules, atoms numbered as in the SMILES, hydrogens last, ±0.4 kJ/mol)

## O=Cc1ncnn1C(=O)O

conformer: shape, relative energy (kJ/mol)
- 1: O1-C2-C3-N4 -2°; N6-N7-C8-O9 180°; N7-C8-O10-H13 0°; hydrogen bond O10-H···N6 1.97 Å, 0.00
- 2: O1-C2-C3-N4 -149°; N6-N7-C8-O9 -167°; N7-C8-O10-H13 -4°; hydrogen bond O10-H···N6 1.97 Å, 7.34
- 3: O1-C2-C3-N4 0°; N6-N7-C8-O9 179°; N7-C8-O10-H13 180°, 13.18
- 4: O1-C2-C3-N4 149°; N6-N7-C8-O9 149°; N7-C8-O10-H13 177°, 15.03
- 5: O1-C2-C3-N4 154°; N6-N7-C8-O9 -36°; N7-C8-O10-H13 174°, 16.99

## CN[C@@H]1COC[C@@H]2CSCCC[C@@]21C(C)=O

- 1: C1-N2-C3-C4 -85°; C12-C13-C14-C15 -76°; N2 on C3 axial; C8 on C7 axial; C12 on C13 equatorial; C14 on C13 axial, 0.00
- 2: C1-N2-C3-C4 -88°; C12-C13-C14-C15 91°; N2 on C3 axial; C8 on C7 axial; C12 on C13 equatorial; C14 on C13 axial, 3.49
- 3: C1-N2-C3-C4 -84°; C12-C13-C14-C15 -45°; N2 on C3 equatorial; C8 on C7 equatorial; C12 on C13 axial; C14 on C13 equatorial, 4.31
- 4: C1-N2-C3-C4 -148°; C12-C13-C14-C15 173°; N2 on C3 equatorial; C8 on C7 equatorial; C12 on C13 axial; C14 on C13 equatorial, 9.78
- 5: C1-N2-C3-C4 -87°; C12-C13-C14-C15 -26°; N2 on C3 equatorial; C8 on C7 equatorial; C12 on C13 axial; C14 on C13 equatorial, 10.12

## CN[C@@H]1COC[C@H]2CSCCC[C@]21C(C)=O

- 1: C1-N2-C3-C4 -73°; C12-C13-C14-C15 -54°; N2 on C3 equatorial; C8 on C7 axial; C12 on C13 equatorial; C14 on C13 axial; hydrogen bond N2-H···O16 2.22 Å, 0.00
- 2: C1-N2-C3-C4 -72°; C12-C13-C14-C15 -56°; N2 on C3 equatorial; C8 on C7 axial; C12 on C13 equatorial; C14 on C13 axial; hydrogen bond N2-H···O16 2.21 Å, 1.84
- 3: C1-N2-C3-C4 -80°; C12-C13-C14-C15 21°; N2 on C3 equatorial; C8 on C7 axial; C12 on C13 equatorial; C14 on C13 axial, 7.16
- 4: C1-N2-C3-C4 -63°; C12-C13-C14-C15 -90°; hydrogen bond N2-H···O16 2.20 Å, 9.97
- 5: C1-N2-C3-C4 -82°; C12-C13-C14-C15 80°; N2 on C3 equatorial; C8 on C7 axial; C12 on C13 equatorial; C14 on C13 axial, 11.87

## Cc1ccc(C(O)(O)CC(N)=O)cc1

- 1: C4-C5-C6-O7 25°; C5-C6-O7-H20 -162°; C5-C6-O8-H21 -70°; C5-C6-C9-C10 180°; C6-C9-C10-N11 130°; hydrogen bond O7-H···O12 1.86 Å, 0.00
- 2: C4-C5-C6-O7 144°; C5-C6-O7-H20 -70°; C5-C6-O8-H21 -92°; C5-C6-C9-C10 65°; C6-C9-C10-N11 -126°; hydrogen bond O8-H···O12 1.87 Å, 9.36
- 3: C4-C5-C6-O7 -24°; C5-C6-O7-H20 90°; C5-C6-O8-H21 70°; C5-C6-C9-C10 -65°; C6-C9-C10-N11 130°; hydrogen bond O7-H···O12 1.86 Å, 9.36
- 4: C4-C5-C6-O7 -160°; C5-C6-O7-H20 -174°; C5-C6-O8-H21 -58°; C5-C6-C9-C10 170°; C6-C9-C10-N11 29°; hydrogen bond N11-H···O8 2.05 Å, 10.39